# Acidities, calculated (isolated molecules, 298.15 K, from a machine-learned potential, ±2 kJ/mol)

## C=CCC(S)=NO

ion formed: atom, deprotonation enthalpy (kJ/mol)
C=CCC([S-])=NO: S, 1369

## O=C(Cc1ccccc1)SCCc1ccccc1

O=C([CH-]c1ccccc1)SCCc1ccccc1: C, 1438

## C=COC(=O)CO

C=COC(=O)[CH-]O: C, 1512
C=COC(=O)C[O-]: O, 1522

## NCC(=O)C(=O)c1cccs1

N[CH-]C(=O)C(=O)c1cccs1: C, 1432
[NH-]CC(=O)C(=O)c1cccs1: N, 1539

## CN(C)C1CC(N)C(=O)O1

CN(C)C1C[C-](N)C(=O)O1: C, 1536
CN(C)C1CC([NH-])C(=O)O1: N, 1587

## Cc1nc2cccc(N)c2cc1S(C)(=O)=O

Cc1nc2cccc([NH-])c2cc1S(C)(=O)=O: N, 1446
[CH2-]S(=O)(=O)c1cc2c(N)cccc2nc1C: C, 1494

## C#Cc1nnsc1C(S)C(=O)c1ccccc1N(C)C

C#Cc1nnsc1[C-](S)C(=O)c1ccccc1N(C)C: C, 1372
C#Cc1nnsc1C([S-])C(=O)c1ccccc1N(C)C: S, 1375
[C-]#Cc1nnsc1C(S)C(=O)c1ccccc1N(C)C: C, 1474

## CS(=O)(=O)c1csc(Br)n1

[CH2-]S(=O)(=O)c1csc(Br)n1: C, 1486